# Vibrations of CC(C)[C@@H](N)C(=O)NCC(F)(F)F, C7H13F3N2O, calculated (gas phase, harmonic)

Frequencies (harmonic, cm-1): 25, 40, 53, 58, 89, 166, 214, 234, 248, 256, 260, 268, 296, 318, 372, 407, 444, 509, 537, 545, 573, 618, 664, 686, 765, 818, 850, 870, 904, 933, 976, 981, 1023, 1049, 1094, 1152, 1172, 1198, 1206, 1212, 1224, 1247, 1292, 1308, 1337, 1358, 1374, 1409, 1413, 1426, 1432, 1477, 1492, 1505, 1515, 1518, 1559, 1662, 1751, 3026, 3028, 3047, 3072, 3080, 3096, 3103, 3113, 3120, 3147, 3510, 3595, 3602
Zero-point energy: 132.8 kcal/mol
Entropy at 298.15 K (vibrations below 60 cm^-1 counted as 60): 497.4 J/(mol K)
Rotational constants (GHz): 1.610, 0.378, 0.377